Computed bond strengths of S=CBr (gas phase, 298.15 K, ±1.5 kJ/mol)

| bond | radicals formed | bond dissociation enthalpy (kJ/mol) |
| --- | --- | --- |
| C-H | S=[C]Br + [H] | 384 |
| C-Br | [CH]=S + [Br] | 271 |